Heats of reaction (computed, gas phase, 298.15 K, ±3 kJ/mol):

reaction: type, ΔH (kJ/mol), Gibbs energy of reaction (kJ/mol), log10 K
CCCN(C)C(=O)CN(C)C + water (O) = CCCNC + CN(C)CC(=O)O: hydrolysis of the C(=O)-N bond, 26.6, 22.2, -3.9
CCCN(C)C(=O)CN(C)C + methane (C) = propane (CCC) + CN(C)CC(=O)N(C)C: exchange of groups with methane, 21.4, 12.2, -2.1
CCCN(C)C(=O)CN(C)C + chlorine (ClCl) = CC(Cl)CN(C)C(=O)CN(C)C + hydrogen chloride (Cl): chlorination of a saturated carbon, -134.1, -129.4, 22.7
CCCN(C)C(=O)CN(C)C + methane (C) = CCCN(C)C(C)=O + trimethylamine (CN(C)C): exchange of groups with methane, 13.1, 8.1, -1.4
CCc1cc(C(C)C)on1 + chlorine (ClCl) = CCc1cc(C(C)CCl)on1 + hydrogen chloride (Cl): chlorination of a saturated carbon, -115.8, -113.5, 19.9
CCc1cc(C(C)C)on1 + chlorine (ClCl) = CCc1cc(C(C)(C)Cl)on1 + hydrogen chloride (Cl): chlorination of a saturated carbon, -126.3, -122.2, 21.4
CCc1cc(C(C)C)on1 + nitric acid (O[N+](=O)[O-]) = CCc1noc(C(C)C)c1[N+](=O)[O-] + water (O): nitration of the aromatic ring with nitric acid, -112.4, -103.9, 18.2
CCc1cc(C(C)C)on1 + chlorine (ClCl) = CCc1noc(C(C)C)c1Cl + hydrogen chloride (Cl): chlorination of the aromatic ring, -109.9, -107.8, 18.9
CC(=O)OC1CC(C)CCC1=O + methane (C) = ethane (CC) + CC1CCC(=O)C(OC=O)C1: exchange of groups with methane, 43.5, 42.2, -7.4
CC(=O)OC1CC(C)CCC1=O + water (O) = CC(=O)OC1CC(C)CCC1(O)O: hydration of the carbonyl group, -38.3, 12.4, -2.2
CC(=O)OC1CC(C)CCC1=O + hydrogen cyanide (C#N) = CC(=O)OC1CC(C)CCC1(O)C#N: addition of hydrogen cyanide to the carbonyl group, -59.3, -11.8, 2.1
CC(=O)OC1CC(C)CCC1=O + methylamine (CN) = CN=C1CCC(C)CC1OC(C)=O + water (O): imine formation with methylamine, -2.2, 2.0, -0.4